Proton affinities of COC(=O)c1nc2ccc(C#N)cc2[nH]1 (computed, isolated molecules, 298.15 K, from a machine-learned potential, ±3 kJ/mol):

ion formed: atom; proton affinity (kJ/mol)
COC(=O)c1[nH]c2cc(C#N)ccc2[nH+]1: N; 911.0
COC(=[OH+])c1nc2ccc(C#N)cc2[nH]1: O; 831.7
COC(=O)c1nc2ccc(C#[NH+])cc2[nH]1: N; 825.7
C[OH+]C(=O)c1nc2ccc(C#N)cc2[nH]1: O; 760.7